**Geometry and vibrations, computed (isolated molecules, Å, at the energy minimum)**

Fc1nnsc1[C@H](CBr)CC(F)F, C6H6BrF3N2S:

Frequencies (harmonic, cm-1): 29, 40, 48, 62, 89, 152, 160, 188, 226, 274, 341, 406, 422, 491, 510, 541, 574, 601, 655, 669, 695, 715, 841, 874, 930, 1013, 1036, 1055, 1101, 1133, 1158, 1185, 1202, 1247, 1265, 1281, 1316, 1362, 1371, 1407, 1425, 1447, 1482, 1493, 1577, 3062, 3080, 3098, 3101, 3122, 3169
Zero-point energy: 3.392 eV
Entropy at 298.15 K (vibrations below 60 cm^-1 counted as 60): 486.8 J/(mol K)
Rotational constants (GHz): 0.582, 0.370, 0.291

19
Fc1nnsc1[C@H](CBr)CC(F)F
F 2.78 1.67 1.03
F -1.83 1.64 -0.30
C -0.49 -0.20 -0.98
C 0.01 -0.70 0.34
H 1.84 1.24 -0.67
C 2.05 0.79 0.29
H 0.65 -1.57 0.17
H -1.86 -0.33 1.39
N -1.64 1.10 -2.52
F 2.85 -0.30 0.07
C -1.32 0.85 -1.24
C 0.83 0.37 1.07
Br -2.13 -2.61 0.48
H -0.77 -1.48 2.20
H 1.17 -0.01 2.03
H 0.23 1.26 1.25
N -1.08 0.26 -3.33
S -0.15 -0.86 -2.50
C -1.14 -1.13 1.24

Fc1nnsc1/N=C/N1COC[C@H](Oc2ccccc2)C1, C13H13FN4O2S:

Frequencies (harmonic, cm-1): 14, 24, 40, 41, 76, 91, 105, 160, 209, 233, 252, 266, 284, 291, 318, 336, 382, 420, 421, 446, 469, 492, 515, 520, 543, 579, 593, 606, 625, 651, 675, 692, 706, 766, 783, 832, 842, 861, 907, 911, 923, 951, 964, 983, 992, 999, 1015, 1047, 1050, 1074, 1102, 1112, 1121, 1146, 1158, 1171, 1199, 1211, 1227, 1258, 1270, 1280, 1299, 1318, 1329, 1336, 1352, 1366, 1371, 1391, 1412, 1422, 1429, 1473, 1491, 1494, 1506, 1516, 1534, 1565, 1637, 1650, 1673, 3007, 3030, 3048, 3065, 3118, 3139, 3141, 3161, 3184, 3190, 3200, 3206, 3213
Zero-point energy: 7.036 eV
Entropy at 298.15 K (vibrations below 60 cm^-1 counted as 60): 565.2 J/(mol K)
Rotational constants (GHz): 0.384, 0.181, 0.129

34
Fc1nnsc1/N=C/N1COC[C@H](Oc2ccccc2)C1
C -2.45 -0.47 0.25
O 1.61 -1.32 2.61
C 0.22 -1.54 2.46
H -0.15 0.19 1.26
C 2.33 -1.82 1.51
C -4.67 -0.15 -0.63
C -1.98 0.59 -0.53
C 3.84 2.17 -1.52
C 0.49 -1.44 -0.00
H -2.51 2.09 -1.97
H -0.94 0.88 -0.53
C -0.30 -0.89 1.18
H 0.00 -2.61 2.42
H 2.17 -2.90 1.42
C -2.88 1.27 -1.36
F 4.79 1.26 -1.41
H 3.38 -1.61 1.69
N 4.17 3.39 -1.96
N 3.15 4.19 -2.05
H -5.71 -0.45 -0.66
H -4.90 1.44 -2.06
C -4.22 0.91 -1.41
C 2.51 1.95 -1.23
H -0.27 -1.11 3.33
C -3.79 -0.84 0.20
N 1.90 -1.21 0.27
H 0.22 -0.96 -0.94
H 3.45 0.14 0.31
C 2.45 -0.02 -0.08
N 1.82 0.82 -0.82
S 1.73 3.42 -1.59
O -1.67 -1.20 1.10
H 0.32 -2.51 -0.08
H -4.13 -1.66 0.81

Fc1noc(OC(F)(F)F)n1, C3F4N2O2:

Frequencies (harmonic, cm-1): 48, 70, 124, 225, 319, 367, 386, 452, 500, 568, 624, 696, 704, 728, 767, 824, 925, 954, 1055, 1106, 1214, 1286, 1318, 1380, 1476, 1640, 1666
Zero-point energy: 1.328 eV
Entropy at 298.15 K (vibrations below 60 cm^-1 counted as 60): 387.4 J/(mol K)
Rotational constants (GHz): 2.821, 0.664, 0.593

11
Fc1noc(OC(F)(F)F)n1
F -1.64 -2.54 -1.32
O -0.46 -1.08 1.47
F 1.80 1.13 -0.96
N -0.46 -0.64 -0.71
C -1.10 -1.80 -0.40
F -0.05 2.20 -0.74
O 0.57 0.80 0.87
C 0.98 1.70 -0.10
F 1.61 2.65 0.55
N -1.15 -2.15 0.85
C -0.10 -0.28 0.48